**Reaction enthalpies from bond strengths (computed, isolated molecules, 298.15 K, bond dissociation enthalpies in kJ/mol, from a machine-learned potential, ±2 kJ/mol)**

c1coc(C2CC2)n1 + S -> Sc1coc(C2CC2)n1 + [H][H]: ΔH 51.8 kJ/mol
  broken: C-H in c1coc(C2CC2)n1 496.9, S-H in S 380.5
  formed: C-S in Sc1coc(C2CC2)n1 390.2, H-H in [H][H] 435.4

CSCC(C)CCN + Br -> CC(Br)CCN + CSC: ΔH 6.3 kJ/mol
  broken: C-C in CSCC(C)CCN 333.7, Br-H in Br 364.7
  formed: C-Br in CC(Br)CCN 301.0, C-H in CSC 391.1

CC(C)c1ccc([N+](=O)[O-])cc1 + Br -> CC(Br)c1ccc([N+](=O)[O-])cc1 + C: ΔH 5.9 kJ/mol
  broken: C-C in CC(C)c1ccc([N+](=O)[O-])cc1 317.1, Br-H in Br 364.7
  formed: C-Br in CC(Br)c1ccc([N+](=O)[O-])cc1 237.9, C-H in C 438.0

C=C(C)C1C=CCC1 + OO -> C=C(C)O + OC1C=CCC1: ΔH -240.6 kJ/mol
  broken: C-C in C=C(C)C1C=CCC1 345.1, O-O in OO 209.5
  formed: C-O in C=C(C)O 458.8, C-O in OC1C=CCC1 336.4